## Proton affinities, computed (gas phase, 298.15 K, from a machine-learned potential, ±1.9 kJ/mol)

### CCN(C)C=CCN

ion formed: atom | proton affinity (kJ/mol)
- CCN(C)C=CC[NH3+]: N | 963
- CC[NH+](C)C=CCN: N | 953

### CN(C)C=CBr

- C[NH+](C)C=CBr: N | 898

### CN(C)C=CCF

- C[NH+](C)C=CCF: N | 912

### CN(C)C=CP(C)C

- CN(C)C=C[PH+](C)C: P | 1010
- C[NH+](C)C=CP(C)C: N | 943